Conformers (computed, gas phase, atoms numbered as in the SMILES, hydrogens last, machine-learned potential, ±0.4 kJ/mol):

CS/C=C\CC(C)=O:

conformer: shape, energy above the lowest (kJ/mol)
1: C1-S2-C3-C4 -156°; C3-C4-C5-C6 -102°; C4-C5-C6-C7 78°, 0.00
2: C1-S2-C3-C4 158°; C3-C4-C5-C6 -152°; C4-C5-C6-C7 172°, 1.41
3: C1-S2-C3-C4 -161°; C3-C4-C5-C6 158°; C4-C5-C6-C7 -176°, 1.54

CS/C=C\CCO:

1: C1-S2-C3-C4 156°; C3-C4-C5-C6 99°; C4-C5-C6-O7 -63°; C5-C6-O7-H17 53°, 0.00
2: C1-S2-C3-C4 -162°; C3-C4-C5-C6 -86°; C4-C5-C6-O7 -60°; C5-C6-O7-H17 66°, 2.91
3: C1-S2-C3-C4 163°; C3-C4-C5-C6 87°; C4-C5-C6-O7 178°; C5-C6-O7-H17 63°, 4.21
4: C1-S2-C3-C4 -160°; C3-C4-C5-C6 -99°; C4-C5-C6-O7 -64°; C5-C6-O7-H17 175°, 4.72
5: C1-S2-C3-C4 -178°; C3-C4-C5-C6 -112°; C4-C5-C6-O7 -64°; C5-C6-O7-H17 177°, 5.49

CS/C=C/CO:

1: C1-S2-C3-C4 -152°; C3-C4-C5-O6 -122°; C4-C5-O6-H14 53°, 0.00
2: C1-S2-C3-C4 -146°; C3-C4-C5-O6 4°; C4-C5-O6-H14 65°, 2.18
3: C1-S2-C3-C4 179°; C3-C4-C5-O6 0°; C4-C5-O6-H14 -179°, 4.97
4: C1-S2-C3-C4 -148°; C3-C4-C5-O6 -127°; C4-C5-O6-H14 -170°, 5.03
5: C1-S2-C3-C4 149°; C3-C4-C5-O6 118°; C4-C5-O6-H14 65°, 5.41

CS/C=C/Cc1ccccc1:

1: C1-S2-C3-C4 -147°; C3-C4-C5-C6 -5°; C4-C5-C6-C7 88°, 0.00
2: C1-S2-C3-C4 -179°; C3-C4-C5-C6 0°; C4-C5-C6-C7 88°, 1.45
3: C1-S2-C3-C4 147°; C3-C4-C5-C6 -112°; C4-C5-C6-C7 62°, 1.57
4: C1-S2-C3-C4 -136°; C3-C4-C5-C6 -121°; C4-C5-C6-C7 -77°, 3.05
5: C1-S2-C3-C4 177°; C3-C4-C5-C6 121°; C4-C5-C6-C7 -81°, 4.24

CS/C=C\Cc1ccccc1:

1: C1-S2-C3-C4 156°; C3-C4-C5-C6 104°; C4-C5-C6-C7 110°, 0.00
2: C1-S2-C3-C4 -162°; C3-C4-C5-C6 123°; C4-C5-C6-C7 -68°, 0.66
3: C1-S2-C3-C4 -164°; C3-C4-C5-C6 117°; C4-C5-C6-C7 -66°, 0.71
4: C1-S2-C3-C4 -156°; C3-C4-C5-C6 119°; C4-C5-C6-C7 100°, 0.99

CS/C=C\c1ccc(C(F)(F)F)cc1:

1: C1-S2-C3-C4 -168°; C3-C4-C5-C6 159°; C7-C8-C9-F10 -171°, 0.00
2: C1-S2-C3-C4 172°; C3-C4-C5-C6 15°; C7-C8-C9-F10 57°, 0.01
3: C1-S2-C3-C4 170°; C3-C4-C5-C6 21°; C7-C8-C9-F10 -30°, 0.03
4: C1-S2-C3-C4 39°; C3-C4-C5-C6 32°; C7-C8-C9-F10 160°, 10.35